Computed vibrations of CC(=O)Nc1cccc(/C=C/C(N)=O)c1, C11H12N2O2 (gas phase, harmonic):

Vibrational wavenumbers, cm⁻¹: 24, 27, 39, 59, 62, 69, 94, 126, 156, 227, 257, 275, 318, 341, 372, 445, 514, 522, 539, 549, 560, 593, 631, 654, 682, 690, 738, 796, 797, 871, 906, 920, 932, 968, 986, 986, 1011, 1014, 1036, 1057, 1092, 1119, 1182, 1192, 1248, 1269, 1283, 1308, 1343, 1355, 1400, 1406, 1472, 1482, 1499, 1511, 1575, 1627, 1640, 1656, 1692, 1757, 1760, 3056, 3132, 3163, 3164, 3169, 3174, 3188, 3205, 3262, 3614, 3641, 3756
Zero-point energy: 134.7 kcal/mol
Entropy at 298.15 K (vibrations below 60 cm^-1 counted as 60): 531.5 J/(mol K)
Rotational constants (GHz): 0.884, 0.305, 0.227